Isomers of C5H6N2S (computed, gas phase, 298.15 K, ±0.016 eV)

isomer: enthalpy above the lowest of these (eV)
- c1nc2c(s1)CCN2: 0.000
- c1cc2c(s1)NCN2: 0.665
- C1Cc2nnsc2C1: 0.455